## Computed tautomers (gas phase, 298.15 K, ±2 kJ/mol)

tautomer A: tautomer B | ΔH (A to B) (kJ/mol) | ΔG (A to B) (kJ/mol) | B at equilibrium (%)
C=C(O)C(=Cc1ccco1)C1CC1: CC(=O)C(=Cc1ccco1)C1CC1 | -45 | -48 | >99
OC=CNc1ccccc1: O=CCNc1ccccc1 | -23 | -24 | >99
OCC=Nc1ccccc1: O=CCNc1ccccc1 | -17 | -17 | >99
C=CN1CCC(=CO)C=C1O: C=CN1CCC(C=O)CC1=O | -101 | -102 | >99
C=CN1CCC(=CO)CC1=O: C=CN1CCC(C=O)CC1=O | -30 | -31 | >99
C=CN1CCC(C=O)C=C1O: C=CN1CCC(C=O)CC1=O | -90 | -89 | >99